## Isomers, computed (gas phase, 298.15 K)

### C10H8F3NO2 (±0.03 eV)

isomer,ΔH relative to the lowest isomer listed (eV)
O=C(Cc1ccc(F)cc1)O/N=C/C(F)F,2.585
O=C/C(Cc1ccc(C(F)(F)F)cc1)=N/O,2.155
N#Cc1ccc(COCOC(F)(F)F)cc1,1.133
O=C(O)[C@@H]1CN1c1ccc(C(F)(F)F)cc1,1.092
O=C(/C=C(\O)c1ccncc1)CC(F)(F)F,0.626
CC(=O)c1ccc(C(N)=O)cc1C(F)(F)F,0.000

### C4H7BrO2S (±0.008 eV)

isomer,ΔH relative to the lowest isomer listed (eV)
CS(=O)(=O)C/C=C/Br,0.066
CS(=O)(=O)C/C=C\Br,0.000